**Computed tautomeric equilibria (isolated molecules, 298.15 K, ±0.2 to 0.7 kcal/mol)**

tautomer A	tautomer B	ΔH (A to B) (kcal/mol)	ΔG (A to B) (kcal/mol)	B at equilibrium (%)
CC(C)N1CC(C(F)(F)F)C=C1O	CC(C)N1CC(C(F)(F)F)CC1=O	-26.8	-27.0	>99
CC1=CC(=C(O)O)N=N1	Cc1cc(C(=O)O)n[nH]1	-30.9	-31.3	>99
CC1=CC(C(=O)O)N=N1	Cc1cc(C(=O)O)n[nH]1	-30.1	-30.3	>99
COC(O)=C1CCCC(N(C)C)O1	COC(=O)C1CCCC(N(C)C)O1	-23.3	-22.8	>99
C=C(O)C=CCC(=O)CN(C)C	CC(=O)CC=CC(=O)CN(C)C	-10.9	-11.5	>99
C=C(O)CC=CC(O)=CN(C)C	CC(=O)CC=CC(=O)CN(C)C	-15.0	-15.7	>99
C=C(O)CC=CC(=O)CN(C)C	CC(=O)CC=CC(=O)CN(C)C	-9.2	-11.0	>99
CC(=O)C=CCC(=O)CN(C)C	CC(=O)CC=CC(=O)CN(C)C	0.7	0.5	29
CCOC(O)=C(N)Cl	CCOC(=O)C(N)Cl	-28.7	-28.1	>99
CCOC(O)C(=N)Cl	CCOC(=O)C(N)Cl	-19.7	-19.6	>99
OC(O)=CCc1cccc(Cl)c1	O=C(O)CCc1cccc(Cl)c1	-25.8	-25.1	>99
N=C(O)C[SiH3]	NC(=O)C[SiH3]	-11.3	-11.7	>99
NC(O)=C[SiH3]	NC(=O)C[SiH3]	-18.5	-19.1	>99
N=C(O)c1ccc2ccc(C(F)(F)F)nc2c1	NC(=O)c1ccc2ccc(C(F)(F)F)nc2c1	-12.0	-12.3	>99